Computed geometry (isolated molecules, Å, at the energy minimum)

16
C5H7ClF2O
H 2.06 -0.23 -0.03
C -0.19 0.59 -1.23
H 0.40 0.60 -2.14
H 0.33 -1.60 -1.04
H -1.20 0.91 -1.44
F -1.66 -0.15 1.13
C 0.54 1.31 -0.08
H 0.37 -0.01 2.20
F -2.24 -1.48 -0.51
H -1.03 -2.02 0.98
O 1.18 -0.29 1.77
C -0.01 -0.74 -0.46
C 1.08 -0.04 0.40
H -0.15 1.75 0.63
Cl 1.72 2.56 -0.51
C -1.22 -1.17 0.33
SMILES: O[C@H]1[C@@H](C(F)F)C[C@@H]1Cl

13
C4H5NOS2
C 0.00 1.62 1.10
C 1.43 -0.30 1.27
N 0.43 -0.59 0.51
H -0.47 2.58 1.14
O 2.43 -1.15 1.56
H 2.22 -1.98 1.12
S 1.47 1.28 1.94
C -0.40 0.51 0.41
S -1.92 0.41 -0.46
H -0.86 -1.38 -1.64
H -0.70 0.16 -2.53
C -1.36 -0.46 -1.93
H -2.26 -0.70 -2.50
SMILES: CSc1csc(O)n1

25
C8H13NO2S
C -1.92 0.38 1.87
C 2.22 1.21 -2.59
C -3.72 -1.48 2.84
H -3.49 -2.13 2.00
H -2.61 1.20 1.68
H 0.44 2.22 -2.16
H 1.31 -0.18 -0.39
H -1.06 1.75 -0.30
C 0.69 0.65 -0.71
H 2.60 -1.16 -3.77
H 2.39 1.85 -3.45
H -4.00 -2.06 3.71
O -2.63 0.32 4.35
C -0.83 0.14 1.14
N 3.43 -0.61 -3.60
H 4.20 -1.26 -3.50
H 3.03 -0.43 -1.49
C 1.10 1.41 -1.87
S -2.27 -0.58 3.29
H -4.51 -0.77 2.58
C -0.43 0.92 -0.01
H 4.21 0.67 -2.17
C 3.26 0.17 -2.37
O -1.21 -1.53 3.47
H -0.19 -0.69 1.44
SMILES: CS(=O)(=O)/C=C/C=C/C=C\CN

29
C12H14O3
H 2.43 -2.10 0.27
H -3.00 1.05 2.63
H 4.24 -1.36 -1.27
C 3.36 -0.75 -1.13
O 2.95 2.84 -3.15
H 4.02 0.79 -2.49
C -2.23 -0.79 1.76
C -3.35 0.19 2.06
C 1.08 0.81 -0.78
H -1.51 0.13 -0.05
H -4.14 -0.29 2.64
C 0.15 -0.88 0.85
H -0.88 0.87 1.41
C 1.21 -0.39 -0.10
H -3.52 -2.52 1.62
H -3.22 -1.71 0.08
H 2.73 3.70 -3.54
C -2.76 -2.02 1.02
O 0.35 -1.88 1.51
C 1.92 2.53 -2.34
H 0.22 1.45 -0.67
C -1.14 -0.10 0.96
O 0.96 3.25 -2.21
C 3.24 0.45 -1.82
H -1.78 -1.13 2.70
H -1.97 -2.73 0.81
C 2.10 1.23 -1.64
C 2.35 -1.17 -0.27
H -3.80 0.55 1.14
SMILES: CC(C)CC(=O)c1cccc(C(=O)O)c1

31
C8H14N4O4S
C 0.25 0.12 0.20
O 3.74 -0.48 0.97
N -4.68 3.00 0.82
H -6.81 1.93 1.65
H 5.68 -1.60 -0.77
H 0.34 1.47 -1.35
O -3.28 3.02 0.52
H 4.66 -0.45 -1.69
N -3.81 0.91 0.97
H 1.86 -2.09 -1.49
H -6.13 0.41 1.90
C -1.21 0.16 0.53
C 4.71 -1.44 -1.24
H 2.09 0.07 -2.51
H 4.52 -2.22 -1.97
C 1.97 -1.28 -0.77
H -1.79 -0.43 -0.18
N -6.15 1.24 1.34
O 3.51 -2.91 0.54
N 0.50 0.49 -1.19
H 0.80 0.77 0.90
H 1.17 -1.55 1.27
S 3.52 -1.56 0.06
H 2.60 0.78 -0.96
C -2.89 1.76 0.64
O -1.62 1.54 0.42
C -4.90 1.74 1.06
C 1.88 0.10 -1.44
H -1.42 -0.18 1.54
H 0.07 -2.02 -0.03
C 0.82 -1.29 0.27
SMILES: CS(=O)(=O)[C@@H]1CN[C@@H](COc2nc(N)no2)C1

24
C11H10O3
C -1.42 -0.14 -1.02
C 0.88 -0.33 -0.01
C -0.09 0.29 -0.96
O 1.26 -0.60 4.54
H -2.62 2.02 -3.34
O 0.46 -2.65 -0.67
C -1.92 1.54 -2.67
H -0.27 2.79 -3.26
C 0.31 1.35 -1.78
H -3.35 0.14 -1.90
H 2.48 -0.92 2.28
H -0.28 0.26 1.71
H -1.74 -0.97 -0.41
H -0.09 -1.80 3.64
C 0.76 -1.84 0.15
H 1.90 -0.15 -0.36
C 1.40 -1.02 2.20
C -2.33 0.49 -1.87
H 1.34 1.68 -1.75
C 0.77 0.15 1.44
C -0.60 1.97 -2.63
O 1.07 -2.18 1.43
H 1.28 1.09 1.64
C 0.81 -1.17 3.58
SMILES: O=C[C@@H]1C[C@H](c2ccccc2)C(=O)O1